## Proton affinities of C=CC1CCCC(N(C)C)N1 (computed, isolated molecules, 298.15 K, ±0.5 kcal/mol)

ion formed               atom  proton affinity (kcal/mol)
C=CC1CCCC([NH+](C)C)N1   N     233.1
C=CC1CCCC(N(C)C)[NH2+]1  N     232.5